# Computed vibrations (gas phase, harmonic)

## C[C@H]([C@H]1CC[C@@H](C(C)(C)C)C1)n1nnc2cnncc21, C15H23N5

Harmonic vibrations (cm^-1): 17, 32, 40, 44, 90, 127, 136, 168, 209, 211, 215, 232, 243, 255, 269, 284, 307, 323, 358, 366, 375, 389, 432, 449, 465, 490, 516, 551, 584, 629, 631, 642, 688, 722, 751, 798, 820, 831, 861, 893, 901, 942, 947, 949, 951, 952, 960, 965, 979, 982, 1001, 1020, 1033, 1037, 1056, 1078, 1094, 1127, 1146, 1153, 1175, 1183, 1220, 1235, 1243, 1253, 1264, 1281, 1297, 1300, 1305, 1310, 1317, 1342, 1342, 1346, 1352, 1377, 1381, 1384, 1403, 1404, 1410, 1420, 1432, 1449, 1483, 1490, 1491, 1492, 1499, 1500, 1504, 1505, 1512, 1516, 1519, 1525, 1617, 1628, 3006, 3021, 3024, 3024, 3027, 3032, 3040, 3048, 3059, 3075, 3096, 3098, 3099, 3100, 3104, 3105, 3108, 3110, 3115, 3127, 3140, 3194, 3202
Zero-point energy: 10.128 eV
Entropy at 298.15 K (vibrations below 60 cm^-1 counted as 60): 578.9 J/(mol K)
Rotational constants (GHz): 0.604, 0.191, 0.179

## C[C@H]([C@@H]1CC[C@H](C(C)(C)C)C1)n1nnc2cnncc21, C15H23N5

Harmonic vibrations (cm^-1): 30, 32, 42, 80, 92, 148, 159, 186, 206, 219, 225, 228, 244, 261, 269, 284, 296, 312, 348, 353, 375, 424, 433, 462, 479, 498, 527, 544, 587, 619, 624, 667, 696, 726, 770, 797, 804, 822, 845, 888, 902, 942, 947, 947, 950, 952, 957, 966, 979, 979, 994, 1017, 1026, 1042, 1054, 1059, 1077, 1121, 1136, 1162, 1171, 1195, 1209, 1233, 1245, 1257, 1265, 1287, 1298, 1301, 1303, 1306, 1315, 1325, 1347, 1356, 1360, 1368, 1380, 1393, 1401, 1404, 1406, 1422, 1430, 1450, 1486, 1490, 1492, 1492, 1496, 1497, 1500, 1509, 1512, 1514, 1516, 1524, 1620, 1627, 2988, 3022, 3025, 3032, 3044, 3048, 3050, 3055, 3058, 3062, 3096, 3099, 3100, 3102, 3106, 3107, 3111, 3113, 3118, 3134, 3151, 3185, 3202
Zero-point energy: 10.137 eV
Entropy at 298.15 K (vibrations below 60 cm^-1 counted as 60): 570.5 J/(mol K)
Rotational constants (GHz): 0.444, 0.321, 0.237

## C[C@H]([C@@H]1CC[C@@H](C(C)(C)C)C1)n1nnc2cnncc21, C15H23N5

Harmonic vibrations (cm^-1): 5, 30, 38, 53, 97, 126, 141, 168, 187, 215, 219, 227, 240, 255, 267, 284, 309, 328, 352, 365, 380, 390, 432, 458, 461, 495, 509, 552, 566, 617, 633, 648, 689, 732, 757, 798, 820, 837, 860, 889, 901, 940, 945, 948, 951, 952, 960, 968, 979, 985, 1001, 1022, 1033, 1040, 1042, 1072, 1116, 1124, 1140, 1158, 1164, 1180, 1219, 1236, 1243, 1257, 1268, 1293, 1297, 1300, 1305, 1310, 1317, 1331, 1338, 1350, 1357, 1376, 1381, 1385, 1402, 1404, 1408, 1420, 1431, 1449, 1484, 1490, 1491, 1493, 1499, 1500, 1504, 1505, 1511, 1515, 1518, 1524, 1616, 1628, 3006, 3014, 3023, 3026, 3029, 3032, 3041, 3048, 3048, 3077, 3095, 3097, 3098, 3101, 3102, 3104, 3109, 3111, 3114, 3127, 3138, 3194, 3202
Zero-point energy: 10.126 eV
Entropy at 298.15 K (vibrations below 60 cm^-1 counted as 60): 579.0 J/(mol K)
Rotational constants (GHz): 0.743, 0.167, 0.160

## O=CNS(=O)(=O)[C@]1(C#CC(F)(F)F)CO[C@H]1F, C7H5F4NO4S

Harmonic vibrations (cm^-1): 8, 25, 32, 56, 63, 75, 128, 140, 161, 172, 198, 232, 264, 273, 344, 352, 401, 424, 454, 461, 489, 524, 544, 565, 592, 617, 620, 625, 670, 798, 882, 910, 937, 1006, 1025, 1032, 1087, 1103, 1143, 1158, 1174, 1206, 1210, 1214, 1227, 1297, 1335, 1343, 1376, 1392, 1415, 1461, 1515, 1795, 2339, 3079, 3082, 3122, 3151, 3586
Zero-point energy: 3.590 eV
Entropy at 298.15 K (vibrations below 60 cm^-1 counted as 60): 551.7 J/(mol K)
Rotational constants (GHz): 0.523, 0.328, 0.236